# Calculated bond strengths (gas phase, 298.15 K, ±0.4 kcal/mol)

## N=CC=CBr

bond: radicals formed | bond dissociation enthalpy (kcal/mol)
C-Br: [CH]=CC=N + [Br] (bromine atom) | 80.3
N-H: [N]=CC=CBr + [H] (hydrogen atom) | 91.4
C-H: N=[C]C=CBr + [H] (hydrogen atom) | 95.2
C-C: [CH]=N + [CH]=CBr | 101.7
C-H: N=C[C]=CBr + [H] (hydrogen atom) | 106.4
C-H: N=CC=[C]Br + [H] (hydrogen atom) | 108.7

## N=CC=CC(F)(F)F

N-H: [N]=CC=CC(F)(F)F + [H] (hydrogen atom) | 91.9
C-H: N=[C]C=CC(F)(F)F + [H] (hydrogen atom) | 93.7
C-C: [CH]=N + [CH]=CC(F)(F)F | 104.0
C-H: N=C[C]=CC(F)(F)F + [H] (hydrogen atom) | 107.6
C-C: [CH]=CC=N + F[C](F)F | 108.9
C-F: N=CC=C[C](F)F + [F] (fluorine atom) | 110.3
C-H: N=CC=[C]C(F)(F)F + [H] (hydrogen atom) | 114.2

## N=CC=CC(F)F

C-H: N=CC=C[C](F)F + [H] (hydrogen atom) | 85.5
N-H: [N]=CC=CC(F)F + [H] (hydrogen atom) | 91.9
C-H: N=[C]C=CC(F)F + [H] (hydrogen atom) | 97.4
C-F: N=CC=C[CH]F + [F] (fluorine atom) | 101.1
C-C: [CH]=N + [CH]=CC(F)F | 103.5
C-C: [CH]=CC=N + F[CH]F | 105.0
C-H: N=C[C]=CC(F)F + [H] (hydrogen atom) | 107.0
C-H: N=CC=[C]C(F)F + [H] (hydrogen atom) | 113.1